**Effects of one substituent (calculated, gas phase, 298.15 K, ±0.6 kcal/mol)**

Bond dissociation enthalpy:

substituent,molecule,product,bond dissociation enthalpy (kcal/mol)
2-furyl,COC(CCN)(OC)c1ccco1,CO[C](OC)c1ccco1 + [CH2]CN,79.4
propynyl,CC#CC(CCN)(OC)OC,CC#C[C](OC)OC + [CH2]CN,80.0
oxiranyl,COC(CCN)(OC)C1CO1,CO[C](OC)C1CO1 + [CH2]CN,86.8
bromo,COC(Br)(CCN)OC,CO[C](Br)OC + [CH2]CN,88.0
amino,COC(N)(CCN)OC,CO[C](N)OC + [CH2]CN,88.7
H,COC(CCN)OC,CO[CH]OC + [CH2]CN,89.0

Deprotonation enthalpy:

substituent,molecule,product,deprotonation enthalpy (kcal/mol)
cyano,N#Cc1cc(-c2ccccc2)n[nH]1,N#Cc1cc(-c2ccccc2)n[n-]1,328.8
carboxymethyl,O=C(O)Cc1cc(-c2ccccc2)n[nH]1,O=C(O)Cc1cc(-c2ccccc2)n[n-]1,329.5
acetoxy,CC(=O)Oc1cc(-c2ccccc2)n[nH]1,CC(=O)Oc1cc(-c2ccccc2)n[n-]1,337.3
carboxy,O=C(O)c1cc(-c2ccccc2)n[nH]1,O=C(O)c1cc(-c2ccccc2)n[n-]1,337.5
methoxycarbonyl,COC(=O)c1cc(-c2ccccc2)n[nH]1,COC(=O)c1cc(-c2ccccc2)n[n-]1,339.5
acetamido,CC(=O)Nc1cc(-c2ccccc2)n[nH]1,CC(=O)Nc1cc(-c2ccccc2)n[n-]1,339.8
ethynyl,C#Cc1cc(-c2ccccc2)n[nH]1,C#Cc1cc(-c2ccccc2)n[n-]1,339.9
mercapto,Sc1cc(-c2ccccc2)n[nH]1,Sc1cc(-c2ccccc2)n[n-]1,341.0
hydroxy,Oc1cc(-c2ccccc2)n[nH]1,Oc1cc(-c2ccccc2)n[n-]1,341.4
methylthio,CSc1cc(-c2ccccc2)n[nH]1,CSc1cc(-c2ccccc2)n[n-]1,341.4
methoxy,COc1cc(-c2ccccc2)n[nH]1,COc1cc(-c2ccccc2)n[n-]1,344.1
tert-butyl,CC(C)(C)c1cc(-c2ccccc2)n[nH]1,CC(C)(C)c1cc(-c2ccccc2)n[n-]1,345.6
cyclopropyl,c1ccc(-c2cc(C3CC3)[nH]n2)cc1,c1ccc(-c2cc(C3CC3)[n-]n2)cc1,346.3
H,c1ccc(-c2cc[nH]n2)cc1,c1ccc(-c2cc[n-]n2)cc1,347.0

Oxime formation with NO:

substituent,molecule,product,reaction enthalpy (kcal/mol)
cyano,N#CC(C=O)COC(F)(F)F,N#CC(C=NO)COC(F)(F)F + O,-14.4
4-pyridyl,O=CC(COC(F)(F)F)c1ccncc1,ON=CC(COC(F)(F)F)c1ccncc1 + O,-13.7
cyclobutyl,O=CC(COC(F)(F)F)C1CCC1,ON=CC(COC(F)(F)F)C1CCC1 + O,-13.4
cyanomethyl,N#CCC(C=O)COC(F)(F)F,N#CCC(C=NO)COC(F)(F)F + O,-13.3
H,O=CCCOC(F)(F)F,ON=CCCOC(F)(F)F + O,-13.3
aminomethyl,NCC(C=O)COC(F)(F)F,NCC(C=NO)COC(F)(F)F + O,-13.2
2-hydroxyethyl,O=CC(CCO)COC(F)(F)F,OCCC(C=NO)COC(F)(F)F + O,-12.9